Isomers of C8H12N4S, computed (isolated molecules, 298.15 K, ±0.2 kcal/mol)

isomer: relative enthalpy (kcal/mol)
- c1n[nH]c2c1N[C@@H]1SCCCN[C@H]21: 0.0
- c1n[nH]c2c1N[C@@H]1SCCCN[C@@H]21: 5.7